# Computed geometry of N#Cc1cccc(C(=O)OCC(F)(F)F)c1, C10H6F3NO2 (gas phase, Å, at the energy minimum)

22
N#Cc1cccc(C(=O)OCC(F)(F)F)c1 C10H6F3NO2
H -0.5695 0.5055 1.6218
H 2.2055 -0.3991 -1.5041
C -0.3745 -0.3488 -0.9715
F -3.9892 -1.1358 0.5690
C -2.6640 -0.5519 -1.2888
C 2.8140 0.6885 1.6651
C 0.7114 0.0187 -0.0277
H -2.5992 -1.5894 -1.6081
H 3.6397 0.9461 2.3118
H 1.3060 1.0993 3.1273
C 2.0197 -0.0710 -0.4921
C 1.5049 0.7735 2.1172
F -4.9816 -0.6449 -1.2831
O -1.5965 -0.2171 -0.4162
C 0.4504 0.4404 1.2751
H -2.6738 0.0958 -2.1625
C 3.0698 0.2656 0.3579
F -4.0727 0.9097 -0.0942
C 4.4240 0.1777 -0.1092
C -3.9368 -0.3503 -0.5060
N 5.5191 0.1087 -0.4787
O -0.2068 -0.7213 -2.1030

Rotational constants (GHz): 1.564, 0.208, 0.190